Conformers, computed (gas phase, atoms numbered as in the SMILES, hydrogens last, machine-learned potential, ±0.1 kcal/mol)

COCC[C@@](O)(C#N)B(O)O:

conformer,shape,energy above the lowest (kcal/mol)
1,C1-O2-C3-C4 -175°; O2-C3-C4-C5 55°; C3-C4-C5-O6 -70°; C4-C5-O6-H19 45°; C4-C5-B9-O10 121°; hydrogen bond O6-H···O2 1.89 Å; hydrogen bond O10-H···O6 2.09 Å,0.00
2,C1-O2-C3-C4 -174°; O2-C3-C4-C5 57°; C3-C4-C5-O6 -70°; C4-C5-O6-H19 43°; C4-C5-B9-O10 101°; hydrogen bond O6-H···O2 1.89 Å; hydrogen bond O10-H···O6 2.12 Å,2.25
3,C1-O2-C3-C4 -167°; O2-C3-C4-C5 55°; C3-C4-C5-O6 56°; C4-C5-O6-H19 71°; C4-C5-B9-O10 127°; hydrogen bond O10-H···O6 2.16 Å,2.95

COCC[C@@](O)(C#N)C(C)=O:

conformer,shape,energy above the lowest (kcal/mol)
1,C1-O2-C3-C4 -175°; O2-C3-C4-C5 56°; C3-C4-C5-O6 -70°; C4-C5-O6-H19 43°; C4-C5-C9-C10 160°; hydrogen bond O6-H···O2 1.88 Å,0.00
2,C1-O2-C3-C4 -179°; O2-C3-C4-C5 -179°; C3-C4-C5-O6 -56°; C4-C5-O6-H19 -127°; C4-C5-C9-C10 -57°; hydrogen bond O6-H···O11 1.94 Å,1.63
3,C1-O2-C3-C4 180°; O2-C3-C4-C5 -61°; C3-C4-C5-O6 61°; C4-C5-O6-H19 -30°; C4-C5-C9-C10 162°; hydrogen bond O6-H···O2 1.83 Å,1.88
4,C1-O2-C3-C4 82°; O2-C3-C4-C5 60°; C3-C4-C5-O6 -62°; C4-C5-O6-H19 41°; C4-C5-C9-C10 163°; hydrogen bond O6-H···O2 1.87 Å,1.90
5,C1-O2-C3-C4 176°; O2-C3-C4-C5 -73°; C3-C4-C5-O6 179°; C4-C5-O6-H19 -98°; C4-C5-C9-C10 -94°; hydrogen bond O6-H···O11 2.01 Å,2.07